Calculated positions (Å) and forces (meV/Å, ±9), distorted molecules. Atoms in the order of the SMILES, hydrogens last

**CC(=O)Nc1cc(-c2ccc(C)cc2)on1**

Energy above the relaxed shape: 6729 meV

atom  x (Å)   y (Å)   z (Å)   Fx (meV/Å)  Fy (meV/Å)  Fz (meV/Å)
C1    -4.862  -2.564  2.032   -4733       6283        2431
C2    -3.685  -2.106  1.443   -3034       9096        3611
O3    -2.911  -2.807  1.075   8137        -7099       -4436
N4    -3.454  -0.701  1.534   -1888       932         852
C5    -2.333  -0.025  1.173   2928        -3675       -3335
C6    -1.179  -0.730  0.493   -2522       19705       3036
C7    -0.351  0.475   0.152   -4297       -2238       2236
C8    0.922   0.694   -0.410  688         1680        -31
C9    1.703   -0.456  -0.756  -6759       3657        2929
C10   2.781   -0.158  -1.261  13809       2486        -6281
C11   3.461   1.239   -1.523  -1065       -5029       1022
C12   4.898   1.391   -2.120  -4296       -4637       -1119
C13   2.660   2.197   -1.020  5333        3787        -2683
C14   1.456   2.035   -0.572  -5455       -3465       2570
O15   -1.063  1.598   0.585   2269        -921        -1568
N16   -2.250  1.249   1.054   -2029       964         1779
H17   -5.129  -3.236  1.376   -2675       -3575       -3036
H18   -4.717  -2.999  2.941   649         -1103       2485
H19   -5.686  -1.601  2.232   2026        -3112       -806
H20   -4.201  -0.061  1.819   275         -820        -77
H21   -0.926  -1.534  0.318   3780        -14222      -2666
H22   1.308   -1.355  -0.617  -1289       -3756       530
H23   3.590   -0.886  -1.639  -1725       334         720
H24   5.082   0.565   -2.895  -368        1216        1054
H25   5.607   1.303   -1.411  2370        91          2375
H26   4.809   2.269   -2.578  618         3674        -1913
H27   3.035   3.230   -1.139  -233        -321        305
H28   0.915   2.882   -0.206  -514        70          16

**CC#C/C=C/C(F)(F)F**

Energy above the relaxed shape: 3371 meV

atom  x (Å)   y (Å)   z (Å)   Fx (meV/Å)  Fy (meV/Å)  Fz (meV/Å)
C1    -2.571  0.355   2.253   -11547      684         7834
C2    -1.570  0.294   1.566   22737       -1398       -15583
C3    -0.380  0.216   0.741   -9425       605         6508
C4    0.809   0.155   -0.037  -402        109         470
C5    0.845   -0.332  -1.281  44          -117        -315
C6    2.101   -0.386  -2.079  -75         36          60
F7    2.398   -1.644  -2.433  14          -31         -23
F8    1.981   0.314   -3.217  12          -4          -22
F9    3.156   0.102   -1.423  29          7           7
H10   -2.453  -0.247  3.151   -385        -80         464
H11   -3.437  -0.010  1.706   -583        -41         195
H12   -2.763  1.382   2.555   -441        210         352
H13   1.719   0.526   0.415   30          22          44
H14   -0.033  -0.713  -1.779  -8          -2          7